# Conformers of COCC#CCc1ccc(F)cc1, computed (gas phase, atoms numbered as in the SMILES, hydrogens last, ±0.1 kcal/mol)

conformer	shape	ΔE (kcal/mol)
1	C1-O2-C3-C4 65°; C5-C6-C7-C8 97°	0.00
2	C1-O2-C3-C4 -66°; C5-C6-C7-C8 -87°	0.10
3	C1-O2-C3-C4 -65°; C5-C6-C7-C8 -91°	0.23
4	C1-O2-C3-C4 -66°; C5-C6-C7-C8 -95°	0.25
5	C1-O2-C3-C4 -65°; C5-C6-C7-C8 -97°	0.25